Reaction thermochemistry (calculated, gas phase, 298.15 K, ±0.03 eV)

{"reaction": "NC12SSCC1NCC2CCO + C (methane) ⇌ CCC1CNC2CSSC12N + CO (methanol)", "type": "exchange of groups with methane", "delta_h_ev": 0.280, "delta_g_ev": 0.194}
{"reaction": "NC1C(Cl)CSC1NC(=O)C1CCCCC1 + ClCl (chlorine) ⇌ NC1C(NC(=O)C2CCCCC2)SC(Cl)C1Cl + Cl (hydrogen chloride)", "type": "chlorination of a saturated carbon", "delta_h_ev": -1.110, "delta_g_ev": -1.073}
{"reaction": "NC1C(F)CC1(N)O + [H][H] (hydrogen) ⇌ CC(F)C(N)C(N)O", "type": "opening of the four-membered ring with hydrogen", "delta_h_ev": -1.273, "delta_g_ev": -0.957}
{"reaction": "NC1C(F)CC1NO + [H][H] (hydrogen) ⇌ CC(NO)C(N)CF", "type": "opening of the four-membered ring with hydrogen", "delta_h_ev": -1.250, "delta_g_ev": -0.947}
{"reaction": "NC1CC(C(=O)O)CN1 + C (methane) ⇌ CC1CNC(N)C1 + O=CO (formic acid)", "type": "exchange of groups with methane", "delta_h_ev": 0.518, "delta_g_ev": 0.372}
{"reaction": "NC1CC(C(F)F)CCC1F + ClCl (chlorine) ⇌ NC1CC(C(F)(F)Cl)CCC1F + Cl (hydrogen chloride)", "type": "chlorination of a saturated carbon", "delta_h_ev": -1.312, "delta_g_ev": -1.266}
{"reaction": "NC1CC(Cl)C(Cl)CN1 + O (water) ⇌ NC1CC(Cl)C(O)CN1 + Cl (hydrogen chloride)", "type": "exchange of chlorine for hydroxyl", "delta_h_ev": 0.150, "delta_g_ev": 0.178}
{"reaction": "NC1CC(F)NCN1 + ClCl (chlorine) ⇌ NC1(Cl)CC(F)NCN1 + Cl (hydrogen chloride)", "type": "chlorination of a saturated carbon", "delta_h_ev": -1.456, "delta_g_ev": -1.432}